**Reaction energies, calculated (gas phase, 298.15 K, machine-learned potential, ±0.02 eV)**

reaction: heat of reaction (eV)
- C=CC=CCSC + C=C → CSCC1C=CCCC1: -1.650
- C=CC=CCSC + Br → CSCC=CCCBr: -0.550